Electron affinities of radicals, computed (isolated molecules, 298.15 K, machine-learned potential, ±1.9 kJ/mol)

radical,anion,electron affinity (kJ/mol)
NC[CH]C(=O)C=CO,NC[CH-]C(=O)C=CO,228.0
NCCC(=O)C=C[O],NCCC(=O)C=C[O-],286.3